Computed bond dissociation enthalpies (gas phase, 298.15 K, machine-learned potential, ±0.5 kcal/mol)

CS(=O)(=O)CC(C(=O)O)C1CCC1:

bond: radicals formed; bond dissociation enthalpy (kcal/mol)
O-H: CS(=O)(=O)CC(C([O])=O)C1CCC1 + [H] (hydrogen atom); 110.4
C-O: CS(=O)(=O)CC([C]=O)C1CCC1 + [OH] (hydroxyl radical); 110.4
C-H: [CH2]S(=O)(=O)CC(C(=O)O)C1CCC1 + [H] (hydrogen atom); 104.4
C-H: CS(=O)(=O)[CH]C(C(=O)O)C1CCC1 + [H] (hydrogen atom); 101.0
C-H: CS(=O)(=O)CC(C(=O)O)C1[CH]CC1 + [H] (hydrogen atom); 100.8
C-H: CS(=O)(=O)CC(C(=O)O)C1C[CH]C1 + [H] (hydrogen atom); 100.5
C-H: CS(=O)(=O)CC([C]1CCC1)C(=O)O + [H] (hydrogen atom); 98.6
C-H: CS(=O)(=O)C[C](C(=O)O)C1CCC1 + [H] (hydrogen atom); 92.2
C-C: CS(=O)(=O)C[CH]C1CCC1 + O=[C]O; 88.8
C-C: [CH2]S(C)(=O)=O + O=C(O)[CH]C1CCC1; 85.5
C-C: CS(=O)(=O)C[CH]C(=O)O + [CH]1CCC1; 84.0
C-S: C[S](=O)=O + [CH2]C(C(=O)O)C1CCC1; 73.0
C-S: [CH3] (methyl radical) + O=C(O)C(C[S](=O)=O)C1CCC1; 72.1

CS(=O)(=O)CC(C(=O)O)S(C)(=O)=O:

O-H: CS(=O)(=O)CC(C([O])=O)S(C)(=O)=O + [H] (hydrogen atom); 112.4
C-O: CS(=O)(=O)CC([C]=O)S(C)(=O)=O + [OH] (hydroxyl radical); 111.2
C-H: [CH2]S(=O)(=O)C(CS(C)(=O)=O)C(=O)O + [H] (hydrogen atom); 104.9
C-H: [CH2]S(=O)(=O)CC(C(=O)O)S(C)(=O)=O + [H] (hydrogen atom); 104.7
C-H: CS(=O)(=O)[CH]C(C(=O)O)S(C)(=O)=O + [H] (hydrogen atom); 99.5
C-H: CS(=O)(=O)C[C](C(=O)O)S(C)(=O)=O + [H] (hydrogen atom); 95.4
C-C: [CH2]S(C)(=O)=O + CS(=O)(=O)[CH]C(=O)O; 90.4
C-C: CS(=O)(=O)[CH]CS(C)(=O)=O + O=[C]O; 86.7
C-S: [CH3] (methyl radical) + CS(=O)(=O)C(C[S](=O)=O)C(=O)O; 73.2
C-S: CS(=O)(=O)CC(C(=O)O)[S](=O)=O + [CH3] (methyl radical); 73.1
C-S: C[S](=O)=O + [CH2]C(C(=O)O)S(C)(=O)=O; 69.1
C-S: CS(=O)(=O)C[CH]C(=O)O + C[S](=O)=O; 59.9

CSCC(C(C)=O)C(=O)O:

O-H: CSCC(C(C)=O)C([O])=O + [H] (hydrogen atom); 111.0
C-O: CSCC([C]=O)C(C)=O + [OH] (hydroxyl radical); 109.7
C-H: [CH2]C(=O)C(CSC)C(=O)O + [H] (hydrogen atom); 96.6
C-H: CS[CH]C(C(C)=O)C(=O)O + [H] (hydrogen atom); 93.9
C-H: [CH2]SCC(C(C)=O)C(=O)O + [H] (hydrogen atom); 93.8
C-C: CSCC([C]=O)C(=O)O + [CH3] (methyl radical); 86.6
C-H: CSC[C](C(C)=O)C(=O)O + [H] (hydrogen atom); 84.5
C-C: CSC[CH]C(C)=O + O=[C]O; 80.6
C-S: [CH3] (methyl radical) + CC(=O)C(C[S])C(=O)O; 74.1
C-C: CSC[CH]C(=O)O + C[C]=O (acetyl radical); 73.7
C-S: C[S] + [CH2]C(C(C)=O)C(=O)O; 73.4
C-C: [CH2]SC + CC(=O)[CH]C(=O)O; 72.5

CSCC(CCl)C(=O)O:

O-H: CSCC(CCl)C([O])=O + [H] (hydrogen atom); 110.4
C-O: CSCC([C]=O)CCl + [OH] (hydroxyl radical); 109.2
C-H: CSCC([CH]Cl)C(=O)O + [H] (hydrogen atom); 98.6
C-H: [CH2]SCC(CCl)C(=O)O + [H] (hydrogen atom); 93.4
C-H: CS[CH]C(CCl)C(=O)O + [H] (hydrogen atom); 92.7
C-H: CSC[C](CCl)C(=O)O + [H] (hydrogen atom); 89.4
C-C: CSC[CH]CCl + O=[C]O; 88.5
C-Cl: [CH2]C(CSC)C(=O)O + [Cl] (chlorine atom); 84.9
C-C: CSC[CH]C(=O)O + [CH2]Cl; 79.5
C-C: [CH2]SC + O=C(O)[CH]CCl; 76.1
C-S: C[S] + [CH2]C(CCl)C(=O)O; 73.6
C-S: [CH3] (methyl radical) + O=C(O)C(C[S])CCl; 73.4

C[Si](C)(C)CC(C(=O)O)C(=O)O:

O-H: C[Si](C)(C)CC(C([O])=O)C(=O)O + [H] (hydrogen atom); 110.0
C-O: C[Si](C)(C)CC([C]=O)C(=O)O + [OH] (hydroxyl radical); 108.8
C-H: [CH2][Si](C)(C)CC(C(=O)O)C(=O)O + [H] (hydrogen atom); 101.4
C-H: C[Si](C)(C)[CH]C(C(=O)O)C(=O)O + [H] (hydrogen atom); 98.1
C-Si: [CH3] (methyl radical) + C[Si](C)CC(C(=O)O)C(=O)O; 93.5
C-Si: C[Si](C)C + [CH2]C(C(=O)O)C(=O)O; 91.6
C-H: C[Si](C)(C)C[C](C(=O)O)C(=O)O + [H] (hydrogen atom); 81.7
C-C: [CH2][Si](C)(C)C + O=C(O)[CH]C(=O)O; 79.6
C-C: C[Si](C)(C)C[CH]C(=O)O + O=[C]O; 78.2

C[Si](C)(C)CC(C(=O)O)C(F)F:

C-F: C[Si](C)(C)CC([CH]F)C(=O)O + [F] (fluorine atom); 121.3
O-H: C[Si](C)(C)CC(C([O])=O)C(F)F + [H] (hydrogen atom); 110.6
C-O: C[Si](C)(C)CC([C]=O)C(F)F + [OH] (hydroxyl radical); 109.9
C-H: C[Si](C)(C)CC([C](F)F)C(=O)O + [H] (hydrogen atom); 102.8
C-H: [CH2][Si](C)(C)CC(C(=O)O)C(F)F + [H] (hydrogen atom); 101.0
C-H: C[Si](C)(C)[CH]C(C(=O)O)C(F)F + [H] (hydrogen atom); 98.3
C-Si: [CH3] (methyl radical) + C[Si](C)CC(C(=O)O)C(F)F; 93.1
C-Si: C[Si](C)C + [CH2]C(C(=O)O)C(F)F; 92.2
C-H: C[Si](C)(C)C[C](C(=O)O)C(F)F + [H] (hydrogen atom); 89.0
C-C: C[Si](C)(C)C[CH]C(F)F + O=[C]O; 88.3
C-C: [CH2][Si](C)(C)C + O=C(O)[CH]C(F)F; 84.9
C-C: C[Si](C)(C)C[CH]C(=O)O + F[CH]F; 82.6

C[Si](C)(C)CC(C=O)C(=O)O:

O-H: C[Si](C)(C)CC(C=O)C([O])=O + [H] (hydrogen atom); 109.9
C-O: C[Si](C)(C)CC([C]=O)C=O + [OH] (hydroxyl radical); 108.6
C-H: [CH2][Si](C)(C)CC(C=O)C(=O)O + [H] (hydrogen atom); 101.1
C-H: C[Si](C)(C)[CH]C(C=O)C(=O)O + [H] (hydrogen atom); 97.0
C-Si: [CH3] (methyl radical) + C[Si](C)CC(C=O)C(=O)O; 92.6
C-Si: C[Si](C)C + [CH2]C(C=O)C(=O)O; 91.3
C-H: C[Si](C)(C)CC([C]=O)C(=O)O + [H] (hydrogen atom); 89.6
C-H: C[Si](C)(C)C[C](C=O)C(=O)O + [H] (hydrogen atom); 79.9
C-C: [CH2][Si](C)(C)C + O=C[CH]C(=O)O; 77.5
C-C: C[Si](C)(C)C[CH]C=O + O=[C]O; 75.5
C-C: C[Si](C)(C)C[CH]C(=O)O + [CH]=O (formyl radical); 69.8

C[Si](C)(C)CC(Cl)C(=O)O:

O-H: C[Si](C)(C)CC(Cl)C([O])=O + [H] (hydrogen atom); 110.3
C-O: C[Si](C)(C)CC(Cl)[C]=O + [OH] (hydroxyl radical); 107.9
C-H: [CH2][Si](C)(C)CC(Cl)C(=O)O + [H] (hydrogen atom); 101.3
C-H: C[Si](C)(C)[CH]C(Cl)C(=O)O + [H] (hydrogen atom); 97.7
C-Si: [CH3] (methyl radical) + C[Si](C)CC(Cl)C(=O)O; 93.1
C-Si: C[Si](C)C + [CH2]C(Cl)C(=O)O; 91.2
C-H: C[Si](C)(C)C[C](Cl)C(=O)O + [H] (hydrogen atom); 85.3
C-C: C[Si](C)(C)C[CH]Cl + O=[C]O; 84.8
C-C: [CH2][Si](C)(C)C + O=C(O)[CH]Cl; 80.5
C-Cl: C[Si](C)(C)C[CH]C(=O)O + [Cl] (chlorine atom); 70.7